**Bond dissociation enthalpies of N#CCCCCCC#N, computed (isolated molecules, 298.15 K, ±2 kJ/mol)**

bond,radicals formed,bond dissociation enthalpy (kJ/mol)
C-C,[CH2]C#N + [CH2]CCCC#N,347.7
C-C,[CH2]CC#N + [CH2]CCC#N,380.3
C-H,N#C[CH]CCCCC#N + hydrogen atom ([H]),390.9
C-H,N#CCC[CH]CCC#N + hydrogen atom ([H]),413.6
C-H,N#CC[CH]CCCC#N + hydrogen atom ([H]),421.3
C-C,[C]#N + [CH2]CCCCC#N,507.3